## Bond lengths and angles (computed, gas phase, atoms numbered as in the SMILES, hydrogens last)

### CC(C)(C)C/C=C\O

| bond | length (Å) |
| --- | --- |
| C1-C2 | 1.526 |
| C2-C3 | 1.526 |
| C2-C4 | 1.526 |
| C2-C5 | 1.542 |
| C5-C6 | 1.500 |
| C6=C7 | 1.335 |
| C7-O8 | 1.362 |
| C1-H9 | 1.091 |
| C1-H10 | 1.091 |
| C1-H11 | 1.091 |
| C3-H12 | 1.091 |
| C3-H13 | 1.090 |
| C3-H14 | 1.091 |
| C4-H15 | 1.090 |
| C4-H16 | 1.093 |
| C4-H17 | 1.091 |
| C5-H18 | 1.097 |
| C5-H19 | 1.093 |
| C6-H20 | 1.081 |
| C7-H21 | 1.079 |
| O8-H22 | 0.961 |

| angle | value (degrees) |
| --- | --- |
| C1-C2-C3 | 109.4 |
| C1-C2-C4 | 109.4 |
| C1-C2-C5 | 108.3 |
| C3-C2-C4 | 109.6 |
| C3-C2-C5 | 110.0 |
| C4-C2-C5 | 110.1 |
| C2-C5-C6 | 115.4 |
| C5-C6-C7 | 125.4 |
| C6-C7-O8 | 126.6 |

### CC(C)(C)C/C=C/S(C)(=O)=O

| bond | length (Å) |
| --- | --- |
| C1-C2 | 1.526 |
| C2-C3 | 1.526 |
| C2-C4 | 1.527 |
| C2-C5 | 1.543 |
| C5-C6 | 1.493 |
| C6=C7 | 1.332 |
| C7-S8 | 1.752 |
| S8-C9 | 1.766 |
| S8=O10 | 1.434 |
| S8=O11 | 1.434 |
| C1-H12 | 1.092 |
| C1-H13 | 1.090 |
| C1-H14 | 1.090 |
| C3-H15 | 1.090 |
| C3-H16 | 1.091 |
| C3-H17 | 1.091 |
| C4-H18 | 1.090 |
| C4-H19 | 1.091 |
| C4-H20 | 1.090 |
| C5-H21 | 1.092 |
| C5-H22 | 1.094 |
| C6-H23 | 1.084 |
| C7-H24 | 1.083 |
| C9-H25 | 1.086 |
| C9-H26 | 1.088 |
| C9-H27 | 1.087 |

| angle | value (degrees) |
| --- | --- |
| C1-C2-C3 | 109.4 |
| C1-C2-C4 | 109.8 |
| C1-C2-C5 | 110.0 |
| C3-C2-C4 | 109.3 |
| C3-C2-C5 | 107.7 |
| C4-C2-C5 | 110.6 |
| C2-C5-C6 | 114.1 |
| C5-C6-C7 | 124.1 |
| C6-C7-S8 | 120.5 |
| C7-S8-C9 | 103.6 |
| C7-S8-O10 | 107.6 |
| C7-S8-O11 | 108.7 |
| C9-S8-O10 | 107.5 |
| C9-S8-O11 | 107.8 |

### CC(C)(C)C/C=C/[N+](=O)[O-]

| bond | length (Å) |
| --- | --- |
| C1-C2 | 1.526 |
| C2-C3 | 1.526 |
| C2-C4 | 1.527 |
| C2-C5 | 1.543 |
| C5-C6 | 1.491 |
| C6=C7 | 1.328 |
| C7-N8 | 1.455 |
| N8=O9 | 1.222 |
| N8-O10 | 1.225 |
| C1-H11 | 1.090 |
| C1-H12 | 1.090 |
| C1-H13 | 1.091 |
| C3-H14 | 1.091 |
| C3-H15 | 1.090 |
| C3-H16 | 1.091 |
| C4-H17 | 1.090 |
| C4-H18 | 1.091 |
| C4-H19 | 1.090 |
| C5-H20 | 1.094 |
| C5-H21 | 1.092 |
| C6-H22 | 1.082 |
| C7-H23 | 1.077 |

| angle | value (degrees) |
| --- | --- |
| C1-C2-C3 | 109.4 |
| C1-C2-C4 | 109.8 |
| C1-C2-C5 | 110.0 |
| C3-C2-C4 | 109.2 |
| C3-C2-C5 | 107.6 |
| C4-C2-C5 | 110.6 |
| C2-C5-C6 | 114.2 |
| C5-C6-C7 | 123.1 |
| C6-C7-N8 | 120.9 |
| C7-N8-O9 | 119.3 |
| C7-N8-O10 | 115.7 |
| O9-N8-O10 | 125.0 |

### CC(C)(C)C/C=C\[N+](=O)[O-]

| bond | length (Å) |
| --- | --- |
| C1-C2 | 1.526 |
| C2-C3 | 1.526 |
| C2-C4 | 1.527 |
| C2-C5 | 1.546 |
| C5-C6 | 1.493 |
| C6=C7 | 1.333 |
| C7-N8 | 1.453 |
| N8=O9 | 1.224 |
| N8-O10 | 1.226 |
| C1-H11 | 1.091 |
| C1-H12 | 1.091 |
| C1-H13 | 1.090 |
| C3-H14 | 1.089 |
| C3-H15 | 1.091 |
| C3-H16 | 1.091 |
| C4-H17 | 1.090 |
| C4-H18 | 1.092 |
| C4-H19 | 1.090 |
| C5-H20 | 1.085 |
| C5-H21 | 1.094 |
| C6-H22 | 1.085 |
| C7-H23 | 1.077 |

| angle | value (degrees) |
| --- | --- |
| C1-C2-C3 | 109.4 |
| C1-C2-C4 | 109.2 |
| C1-C2-C5 | 107.3 |
| C3-C2-C4 | 109.8 |
| C3-C2-C5 | 110.4 |
| C4-C2-C5 | 110.7 |
| C2-C5-C6 | 113.6 |
| C5-C6-C7 | 131.3 |
| C6-C7-N8 | 125.6 |
| C7-N8-O9 | 120.0 |
| C7-N8-O10 | 115.3 |
| O9-N8-O10 | 124.6 |

### CC(C)/C=C/CBr

| bond | length (Å) |
| --- | --- |
| C1-C2 | 1.527 |
| C2-C3 | 1.527 |
| C2-C4 | 1.497 |
| C4=C5 | 1.334 |
| C5-C6 | 1.482 |
| C6-Br7 | 1.963 |
| C1-H8 | 1.091 |
| C1-H9 | 1.090 |
| C1-H10 | 1.089 |
| C2-H11 | 1.093 |
| C3-H12 | 1.089 |
| C3-H13 | 1.091 |
| C3-H14 | 1.090 |
| C4-H15 | 1.088 |
| C5-H16 | 1.084 |
| C6-H17 | 1.085 |
| C6-H18 | 1.085 |

| angle | value (degrees) |
| --- | --- |
| C1-C2-C3 | 110.5 |
| C1-C2-C4 | 110.4 |
| C3-C2-C4 | 110.2 |
| C2-C4-C5 | 125.1 |
| C4-C5-C6 | 122.9 |
| C5-C6-Br7 | 110.7 |

### CC(C)/C=C/CC(=O)O

| bond | length (Å) |
| --- | --- |
| C1-C2 | 1.527 |
| C2-C3 | 1.527 |
| C2-C4 | 1.498 |
| C4=C5 | 1.332 |
| C5-C6 | 1.494 |
| C6-C7 | 1.506 |
| C7=O8 | 1.202 |
| C7-O9 | 1.351 |
| C1-H10 | 1.092 |
| C1-H11 | 1.090 |
| C1-H12 | 1.089 |
| C2-H13 | 1.093 |
| C3-H14 | 1.092 |
| C3-H15 | 1.090 |
| C3-H16 | 1.089 |
| C4-H17 | 1.089 |
| C5-H18 | 1.084 |
| C6-H19 | 1.090 |
| C6-H20 | 1.094 |
| O9-H21 | 0.965 |

| angle | value (degrees) |
| --- | --- |
| C1-C2-C3 | 110.4 |
| C1-C2-C4 | 110.6 |
| C3-C2-C4 | 110.2 |
| C2-C4-C5 | 125.0 |
| C4-C5-C6 | 123.5 |
| C5-C6-C7 | 112.7 |
| C6-C7-O8 | 126.2 |
| C6-C7-O9 | 111.3 |
| O8-C7-O9 | 122.6 |